Reaction enthalpies from bond strengths (computed, gas phase, 298.15 K, bond dissociation enthalpies in kJ/mol, machine-learned potential, ±3 kJ/mol):

C=Cc1cccc(NC(=O)CC(F)(F)F)c1 + hydrogen, [H][H] → O=C(CC(F)(F)F)Nc1ccccc1 + ethylene, C=C: ΔH -12.3 kJ/mol
  broken: C-C in C=Cc1cccc(NC(=O)CC(F)(F)F)c1 486.1, H-H in hydrogen, [H][H] 435.4
  formed: C-H in O=C(CC(F)(F)F)Nc1ccccc1 471.7, C-H in ethylene, C=C 462.1